Computed enthalpies of isomers (gas phase, 298.15 K)

**C8H9F3O2S (±0.01 eV)**

| isomer | ΔH relative to the lowest isomer listed (eV) |
| --- | --- |
| C=C[C@H](CC(=O)O)S/C=C/C(F)(F)F | 0.000 |
| C=C[C@H](CC(=O)O)S/C=C\C(F)(F)F | 0.087 |

**C7H9NOS (±0.009 eV)**

| isomer | ΔH relative to the lowest isomer listed (eV) |
| --- | --- |
| C[S@](=O)[C@@H]1C[C@H]1/C=C/C#N | 0.000 |
| C[S@](=O)[C@H]1C[C@H]1/C=C\C#N | 0.017 |
| C[S@](=O)[C@H]1C[C@@H]1/C=C\C#N | 0.052 |
| C[S@](=O)[C@H]1C[C@H]1/C=C/C#N | 0.078 |

**C8H10N4O2 (±0.03 eV)**

| isomer | ΔH relative to the lowest isomer listed (eV) |
| --- | --- |
| NC(=O)NC(=O)Nc1ccc(N)cc1 | 0.000 |
| CC(C)c1nc(O)c2[nH]c(O)nc2n1 | 0.812 |
| CC(=O)Nc1cnc(NC(C)=O)cn1 | 0.862 |
| CN(C)c1nc(C=O)cc(C(N)=O)n1 | 1.531 |
| CC(=O)Nc1ccc(NC(C)=O)nn1 | 1.584 |
| CC(=O)NNC(=O)Nc1ccncc1 | 1.750 |
| N[C@H](CO)c1ccc2n[nH]nc2c1O | 2.711 |
| O=C(Nc1cncnn1)[C@H]1CCCO1 | 2.937 |
| ON[C@H](O)Cc1ccc2nn[nH]c2c1 | 4.106 |
| C=Cc1cc(N(C)C)nc([N+](=O)[O-])n1 | 5.271 |
| CC(=O)c1nnncc1[C@H](C)/C=N\O | 5.482 |
| C#CN(N)c1[nH]c(N)c(OC)c1C=O | 6.004 |

**C12H25NSi (±0.01 eV)**

| isomer | ΔH relative to the lowest isomer listed (eV) |
| --- | --- |
| C[Si](C)(C)C[C@H]1C[C@H]2CCC[C@@]2(N)C1 | 0.000 |
| C[Si](C)(C)C[C@H]1C[C@@H]2CCC[C@]2(N)C1 | 0.001 |
| C[Si](C)(C)C[C@H]1C[C@H]2CCC[C@]2(N)C1 | 0.431 |
| C[Si](C)(C)C[C@H]1C[C@@H]2CCC[C@@]2(N)C1 | 0.435 |

**C7H13NO3 (±0.009 eV)**

| isomer | ΔH relative to the lowest isomer listed (eV) |
| --- | --- |
| COCC/C(=N\CC=O)OC | 0.000 |
| COCC/C(=N/CC=O)OC | 0.180 |

**C8H13ClO4S (±0.01 eV)**

| isomer | ΔH relative to the lowest isomer listed (eV) |
| --- | --- |
| CCO[C@H]1OC[C@@H]2[C@H](O1)O[C@@]2(Cl)SC | 0.000 |
| CCO[C@H]1OC[C@H]2[C@@H](O1)O[C@]2(Cl)SC | 0.008 |
| CCO[C@H]1OC[C@@H]2[C@H](O1)O[C@]2(Cl)SC | 0.011 |
| CCO[C@H]1OC[C@H]2[C@H](O1)O[C@]2(Cl)SC | 0.910 |